Calculated forces (±0.009 eV/Å), one bond to hydrogen stretched or pressed. Atoms in the order of the SMILES, hydrogens last

| molecule | bond | relaxed length (Å) | length (Å) | force on H, away from its neighbour (eV/Å) | energy above the relaxed shape (eV) |
| --- | --- | --- | --- | --- | --- |
| ClC/C=C/C=C/C=C\c1ccccc1 | C11–H24 | 1.082 | 1.406 | -4.761 | 1.045 |
| N[C@@](O)(CCCl)c1ccncc1 | C12–H23 | 1.081 | 0.995 | 3.882 | 0.153 |
| N#Cc1ccc(/C=C/C=C/S)cc1 | C4–H14 | 1.081 | 1.406 | -4.815 | 1.052 |
| NCC[C@@H](F)CN | N1–H8 | 1.012 | 1.113 | -3.194 | 0.180 |